# Computed bonds broken and formed (gas phase, 298.15 K, bond dissociation enthalpies in kJ/mol, machine-learned potential, ±2 kJ/mol)

O=C1CCCCN1F + hydrogen sulfide (S) → O=C1CC(S)CCN1F + hydrogen ([H][H]); broken C-H in O=C1CCCCN1F 415.6, S-H in hydrogen sulfide (S) 380.5; formed C-S in O=C1CC(S)CCN1F 307.7, H-H in hydrogen ([H][H]) 435.4; ΔH 796.1 - 743.1 = 53.0 kJ/mol

O=CN1CCCCC1=O + bromine (BrBr) → hydrogen bromide (Br) + O=CN1CCC(Br)CC1=O; broken H-C in O=CN1CCCCC1=O 410.4, Br-Br in bromine (BrBr) 192.5; formed H-Br in hydrogen bromide (Br) 364.7, C-Br in O=CN1CCC(Br)CC1=O 288.7; ΔH 602.9 - 653.4 = -50.5 kJ/mol

C#CC1CNC(=O)C1 + water (O) → C#CC1CC(=O)N(O)C1 + hydrogen ([H][H]); broken N-H in C#CC1CNC(=O)C1 452.5, O-H in water (O) 496.4; formed N-O in C#CC1CC(=O)N(O)C1 290.3, H-H in hydrogen ([H][H]) 435.4; ΔH 948.9 - 725.7 = 223.2 kJ/mol